Geometry and vibrations of CC(C)C1=CCC[C@H]1Cl, C8H13Cl (computed, gas phase, Å, at the energy minimum):

Vibrational wavenumbers, cm⁻¹: 45, 91, 142, 181, 230, 254, 282, 298, 348, 385, 453, 549, 608, 674, 741, 830, 857, 881, 920, 932, 942, 972, 982, 1043, 1058, 1097, 1131, 1154, 1174, 1211, 1248, 1258, 1286, 1308, 1335, 1345, 1352, 1396, 1409, 1421, 1479, 1495, 1499, 1500, 1512, 1518, 1689, 3019, 3032, 3034, 3038, 3055, 3090, 3105, 3110, 3113, 3120, 3124, 3131, 3203
Zero-point energy: 121.1 kcal/mol
Entropy at 298.15 K (vibrations below 60 cm^-1 counted as 60): 404.2 J/(mol K)
Rotational constants (GHz): 1.796, 1.054, 0.841

22
CC(C)C1=CCC[C@H]1Cl
H -1.246 -1.496 1.993
H 1.218 2.329 -1.196
H -2.429 -0.702 0.949
C -1.676 -1.490 0.993
H -0.479 -1.194 -2.249
Cl 2.750 -0.749 0.031
H 1.379 0.026 -1.689
H 0.517 3.083 0.930
H -1.978 -0.545 -1.577
C 1.413 0.288 -0.636
H 2.742 2.002 -0.368
C 0.150 0.002 0.128
H 0.123 -2.089 0.005
C -1.227 -1.329 -1.468
H -1.711 -2.291 -1.634
H -0.908 1.009 1.697
C 0.947 2.082 0.928
C 1.681 1.769 -0.383
C -0.091 0.997 0.990
H 1.614 2.016 1.791
C -0.608 -1.276 -0.069
H -2.183 -2.441 0.833